# Heats of reaction (computed, gas phase, 298.15 K, from a machine-learned potential, ±0.03 eV)

reaction: type | reaction enthalpy (eV) | Gibbs energy of reaction (eV)
ON=CC1CCCC1O ⇌ ON=CC1C=CCC1 + water, O: loss of water | 0.454 | -0.049
ON=CC1CCCC1O + methane, C ⇌ C=NO + CC1CCCC1O: exchange of groups with methane | 0.362 | 0.271